Distorted molecules, calculated positions (Å) and forces (eV/Å, ±0.009). Atoms in the order of the SMILES, hydrogens last

**NCC(=S)OCC(F)F**

Energy above the relaxed shape: 0.877 eV

16
positions, forces
N 2.359 1.422 -0.197 1.454 -6.685 -3.192
C 1.072 1.838 -0.552 -1.426 1.939 0.372
C -0.088 1.211 0.188 0.050 -0.084 0.078
S -0.967 1.937 1.348 0.010 -0.018 -0.019
O -0.255 -0.048 -0.233 0.009 -0.025 0.011
C -1.238 -0.842 0.421 0.013 -0.017 -0.021
C -1.150 -2.208 -0.204 0.017 -0.016 0.011
F -2.133 -2.977 0.323 0.003 0.001 -0.005
F 0.036 -2.787 0.105 -0.020 0.012 -0.007
H 2.551 1.313 0.749 -0.093 0.557 2.309
H 2.335 0.237 -0.454 0.567 4.110 0.648
H 0.891 1.737 -1.622 0.212 -0.105 0.019
H 1.107 2.893 -0.302 -0.786 0.325 -0.210
H -1.032 -0.904 1.488 -0.001 -0.002 0.012
H -2.230 -0.421 0.272 -0.011 0.011 -0.003
H -1.251 -2.201 -1.288 0.001 0.000 -0.004

**CC#C/C(CCO)=N\C**

Energy above the relaxed shape: 0.286 eV

20
positions, forces
C 1.485 -3.301 0.931 1.936 0.142 0.783
C 0.939 -2.031 0.572 -0.917 1.183 -0.475
C 0.436 -0.977 0.239 0.719 -0.964 0.396
C -0.170 0.260 -0.083 -1.436 1.297 -0.590
C -1.679 0.370 0.184 -0.022 -0.466 -0.693
C -2.370 1.620 -0.379 2.038 0.111 -0.504
O -1.889 2.802 0.230 2.207 0.076 -0.458
N 0.399 1.291 -0.594 1.088 -0.205 -0.225
C 1.860 1.224 -0.894 -1.401 0.549 0.436
H 1.365 -3.492 1.998 -0.150 -0.079 -0.094
H 1.086 -4.098 0.362 -0.553 -0.759 -0.495
H 2.581 -3.278 0.745 -0.594 -0.126 0.104
H -2.182 -0.516 -0.235 0.267 0.105 0.016
H -1.806 0.284 1.247 -0.211 0.158 0.660
H -3.404 1.622 -0.182 -1.274 -0.360 0.112
H -2.181 1.666 -1.478 -0.291 -0.147 0.603
H -0.901 2.793 -0.006 -1.980 0.074 0.492
H 2.011 1.525 -1.938 0.070 -0.205 0.421
H 2.249 0.259 -0.645 0.382 -0.687 -0.302
H 2.339 1.927 -0.218 0.119 0.303 -0.186

**C[C@@H](CCCl)OC(=O)CC(F)(F)F**

Energy above the relaxed shape: 4.112 eV

23
positions, forces
C 1.480 -1.671 1.329 0.463 -0.722 -4.219
C 0.274 -1.250 0.340 0.948 2.540 10.387
C -0.991 -1.655 0.969 -0.786 -5.420 -3.771
C -2.134 -1.167 0.074 -3.322 -7.684 1.337
Cl -2.219 -1.846 -1.712 0.698 0.663 1.940
O 0.242 0.218 0.521 2.119 0.475 -3.751
C 1.104 0.821 -0.424 2.204 1.352 -0.303
O 1.956 0.358 -1.185 -2.245 -1.023 1.697
C 1.045 2.348 -0.439 -4.827 0.182 1.912
C -0.403 2.688 -1.253 1.832 -4.367 1.567
F -0.469 3.900 -1.299 -0.718 7.544 0.796
F -0.359 2.329 -2.498 0.592 -2.048 -2.104
F -1.593 2.217 -0.788 0.957 -0.350 0.681
H 1.597 -2.773 1.271 -0.126 0.631 0.540
H 2.337 -1.263 0.756 -0.069 -0.387 0.465
H 1.563 -1.235 2.278 -0.744 0.382 1.421
H 0.552 -1.578 -0.505 1.271 -1.772 -6.708
H -0.891 -1.511 1.996 -0.952 1.189 1.631
H -1.010 -2.877 0.931 0.070 2.668 -0.047
H -3.201 -1.467 0.438 2.111 0.551 -0.446
H -2.069 -0.226 0.036 0.209 7.281 -1.054
H 1.798 2.962 -0.975 -0.328 -1.098 0.411
H 0.816 2.733 0.664 0.644 -0.588 -2.381

**C=C/C=N\C(F)F**

Energy above the relaxed shape: 0.688 eV

12
positions, forces
C -0.690 -0.779 -1.996 1.313 2.644 1.532
C -0.191 -0.012 -0.925 -4.047 -10.611 -0.340
C -0.234 -0.801 0.386 0.586 1.931 -0.742
N 0.180 -0.364 1.512 -0.042 -0.247 0.205
C 0.734 0.945 1.557 -0.004 -0.066 0.054
F 1.110 1.210 2.821 0.006 0.013 -0.008
F -0.192 1.886 1.221 -0.006 0.008 -0.016
H -0.698 -0.317 -2.971 -0.094 -0.146 -0.170
H -1.072 -1.788 -1.918 0.114 0.117 0.320
H 0.128 0.880 -0.994 2.196 6.219 -0.514
H -0.638 -1.811 0.387 -0.011 0.148 -0.316
H 1.604 1.074 0.912 -0.010 -0.009 -0.004